Calculated conformers (gas phase, atoms numbered as in the SMILES, hydrogens last, ±0.1 kcal/mol):

C[C@@H]1CC[C@@]2(C)CC[C@@H]2[C@H]1C(=O)N[C@@]1(C#N)NNC[C@]1(Br)N(C)C:

conformer: shape, energy above the lowest (kcal/mol)
1: C9-C10-C11-O12 87°; C10-C11-N13-C14 177°; C11-N13-C14-C15 -149°; C19-C20-N22-C23 176°; C1 on C2 equatorial; C6 on C5 axial; C7 on C5 equatorial; C8 on C9 equatorial; C11 on C10 equatorial; hydrogen bond N18-H···O12 2.19 Å, 0.00
2: C9-C10-C11-O12 77°; C10-C11-N13-C14 173°; C11-N13-C14-C15 -148°; C19-C20-N22-C23 45°; C1 on C2 equatorial; C6 on C5 axial; C7 on C5 equatorial; C8 on C9 equatorial; C11 on C10 equatorial; hydrogen bond N18-H···O12 2.17 Å, 0.00
3: C9-C10-C11-O12 63°; C10-C11-N13-C14 8°; C11-N13-C14-C15 -66°; C19-C20-N22-C23 -179°; C1 on C2 equatorial; C6 on C5 axial; C7 on C5 equatorial; C8 on C9 equatorial; C11 on C10 equatorial, 1.82
4: C9-C10-C11-O12 -154°; C10-C11-N13-C14 178°; C11-N13-C14-C15 47°; C19-C20-N22-C23 175°; C1 on C2 equatorial; C6 on C5 axial; C7 on C5 equatorial; C8 on C9 equatorial; C11 on C10 equatorial, 2.81
5: C9-C10-C11-O12 -176°; C10-C11-N13-C14 -177°; C11-N13-C14-C15 -47°; C19-C20-N22-C23 49°, 4.30

C[C@@H]1CC[C@@]2(C)CC[C@H]2[C@@H]1C(=O)N[C@@]1(C#N)NNC[C@]1(Br)N(C)C:

1: C9-C10-C11-O12 160°; C10-C11-N13-C14 -167°; C11-N13-C14-C15 -65°; C19-C20-N22-C23 -175°, 0.00
2: C9-C10-C11-O12 -103°; C10-C11-N13-C14 -162°; C11-N13-C14-C15 -68°; C19-C20-N22-C23 -174°, 1.18
3: C9-C10-C11-O12 162°; C10-C11-N13-C14 -171°; C11-N13-C14-C15 -68°; C19-C20-N22-C23 55°, 2.11
4: C9-C10-C11-O12 151°; C10-C11-N13-C14 -172°; C11-N13-C14-C15 -63°; C19-C20-N22-C23 -174°, 2.33
5: C9-C10-C11-O12 174°; C10-C11-N13-C14 -173°; C11-N13-C14-C15 49°; C19-C20-N22-C23 177°, 3.33

C[C@@H]1CC[C@@]2(C)CC[C@H]2[C@@H]1C(=O)N[C@]1(C#N)NNC[C@@]1(Br)N(C)C:

1: C9-C10-C11-O12 -49°; C10-C11-N13-C14 170°; C11-N13-C14-C15 69°; C19-C20-N22-C23 172°; hydrogen bond N17-H···O12 2.28 Å, 0.00
2: C9-C10-C11-O12 175°; C10-C11-N13-C14 178°; C11-N13-C14-C15 152°; C19-C20-N22-C23 -176°; hydrogen bond N18-H···O12 2.17 Å, 6.05
3: C9-C10-C11-O12 -174°; C10-C11-N13-C14 175°; C11-N13-C14-C15 67°; C19-C20-N22-C23 -176°; hydrogen bond N17-H···O12 2.16 Å, 6.12
4: C9-C10-C11-O12 132°; C10-C11-N13-C14 177°; C11-N13-C14-C15 144°; C19-C20-N22-C23 -56°; hydrogen bond N17-H···O12 1.99 Å, 6.33
5: C9-C10-C11-O12 -14°; C10-C11-N13-C14 171°; C11-N13-C14-C15 74°; C19-C20-N22-C23 -176°; hydrogen bond N17-H···O12 2.10 Å, 7.50

C[C@@H]1CC[C@@]2(C)CC[C@H]2[C@@H]1C(=O)N[C@]1(C#N)NNC[C@]1(Br)N(C)C:

1: C9-C10-C11-O12 -108°; C10-C11-N13-C14 -163°; C11-N13-C14-C15 57°; C19-C20-N22-C23 -179°; hydrogen bond N13-H···N22 2.19 Å; hydrogen bond N17-H···O12 2.26 Å, 0.00
2: C9-C10-C11-O12 -15°; C10-C11-N13-C14 176°; C11-N13-C14-C15 74°; C19-C20-N22-C23 51°; hydrogen bond N17-H···O12 2.11 Å, 1.10
3: C9-C10-C11-O12 143°; C10-C11-N13-C14 177°; C11-N13-C14-C15 -43°; C19-C20-N22-C23 172°, 3.14
4: C9-C10-C11-O12 -160°; C10-C11-N13-C14 177°; C11-N13-C14-C15 -45°; C19-C20-N22-C23 42°, 3.83
5: C9-C10-C11-O12 -156°; C10-C11-N13-C14 -178°; C11-N13-C14-C15 51°; C19-C20-N22-C23 53°, 6.14

C=C(C)/C=C/C[Si](C)(C)C:

1: C1-C2-C4-C5 -180°; C4-C5-C6-Si7 104°; C5-C6-Si7-C8 57°, 0.00
2: C1-C2-C4-C5 180°; C4-C5-C6-Si7 0°; C5-C6-Si7-C8 -63°, 2.76
3: C1-C2-C4-C5 36°; C4-C5-C6-Si7 103°; C5-C6-Si7-C8 -64°, 2.89
4: C1-C2-C4-C5 39°; C4-C5-C6-Si7 3°; C5-C6-Si7-C8 179°, 5.74

CC(=O)N[C@@H]1C[C@H](S(N)(=O)=O)CN[C@H]1Cc1ncc(N)[nH]1:

1: C1-C2-N4-C5 178°; C2-N4-C5-C6 -134°; C6-C7-S8-N9 -63°; C7-S8-N9-H30 118°; N13-C14-C15-C16 -161°; N4 on C5 equatorial; S8 on C7 equatorial; C15 on C14 equatorial, 0.00
2: C1-C2-N4-C5 -178°; C2-N4-C5-C6 -81°; C6-C7-S8-N9 175°; C7-S8-N9-H30 120°; N13-C14-C15-C16 -140°; N4 on C5 equatorial; S8 on C7 equatorial; C15 on C14 equatorial; hydrogen bond N4-H···N17 1.96 Å, 0.83
3: C1-C2-N4-C5 171°; C2-N4-C5-C6 65°; C6-C7-S8-N9 58°; C7-S8-N9-H30 -114°; N13-C14-C15-C16 71°; N4 on C5 equatorial; S8 on C7 equatorial; C15 on C14 equatorial, 0.85
4: C1-C2-N4-C5 171°; C2-N4-C5-C6 66°; C6-C7-S8-N9 174°; C7-S8-N9-H30 -117°; N13-C14-C15-C16 70°; N4 on C5 equatorial; S8 on C7 equatorial; C15 on C14 equatorial, 1.15
5: C1-C2-N4-C5 -179°; C2-N4-C5-C6 -132°; C6-C7-S8-N9 176°; C7-S8-N9-H30 -114°; N13-C14-C15-C16 -70°; N4 on C5 equatorial; S8 on C7 equatorial; C15 on C14 equatorial; hydrogen bond N21-H···N13 2.26 Å, 1.45